# Calculated dissociation curves of C#C[C@@H](Br)CCl and CNC (dimethylamine), Br···N (gas phase, molecules kept rigid in the shapes that they have in contact, zero with the same shapes far apart, machine-learned potential, ±0.1 kcal/mol)

| distance (Å) | energy (kcal/mol) |
| --- | --- |
| 3.31 | -4.0 |
| 3.51 | -5.3 |
| 3.71 | -5.6 |
| 3.91 | -5.4 |
| 4.11 | -4.9 |
| 4.41 | -4.0 |
| 4.71 | -3.0 |
| 5.21 | -1.8 |
| 5.71 | -1.1 |
| 6.71 | -0.4 |
| 7.71 | -0.1 |
| 9.71 | 0.0 |